**Proton affinities (computed, gas phase, 298.15 K, machine-learned potential, ±0.7 kcal/mol)**

O=C(Nc1cc2nonc2cn1)NC12CCCCCC1OCCC2:

ion formed: atom; proton affinity (kcal/mol)
O=C(Nc1cc2nonc2c[nH+]1)NC12CCCCCC1OCCC2: N; 225.2
[OH+]=C(Nc1cc2nonc2cn1)NC12CCCCCC1OCCC2: O; 216.7
O=C(Nc1cc2[nH+]onc2cn1)NC12CCCCCC1OCCC2: N; 207.1
O=C(Nc1cc2no[nH+]c2cn1)NC12CCCCCC1OCCC2: N; 195.6

CC(=O)Nc1nc2ccc(C(C)(C)C)cc2[nH]1:

CC(=O)Nc1[nH]c2cc(C(C)(C)C)ccc2[nH+]1: N; 231.2